Conformers of COCCC(=O)/C=C(/O)CF, computed (isolated molecules, atoms numbered as in the SMILES, hydrogens last, machine-learned potential, ±0.1 kcal/mol)

| conformer | shape | ΔE (kcal/mol) |
| --- | --- | --- |
| 1 | C1-O2-C3-C4 -180°; O2-C3-C4-C5 -180°; C3-C4-C5-O6 -1°; C4-C5-C7-C8 180°; C7-C8-O9-H20 180° | 0.00 |
| 2 | C1-O2-C3-C4 -172°; O2-C3-C4-C5 71°; C3-C4-C5-O6 35°; C4-C5-C7-C8 180°; C7-C8-O9-H20 179° | 0.12 |
| 3 | C1-O2-C3-C4 -69°; O2-C3-C4-C5 85°; C3-C4-C5-O6 33°; C4-C5-C7-C8 -177°; C7-C8-O9-H20 -180° | 1.41 |